# Isomers of C14H25N3S, computed (isolated molecules, 298.15 K, from a machine-learned potential, ±1.2 kJ/mol)

isomer,enthalpy above the lowest of these (kJ/mol)
C1CC[C@]23CNCN[C@@H]2CCC[C@]3(S[C@@H]2CN2)C1,0.0
C1CC[C@]23CNCN[C@H]2CCC[C@]3(S[C@@H]2CN2)C1,13.2
C1CC[C@]23CNCN[C@H]2CCC[C@@]3(S[C@H]2CN2)C1,14.2
C1CC[C@]23CNCN[C@H]2CCC[C@@]3(S[C@@H]2CN2)C1,18.2